Relaxed molecules: computed positions (Å); atoms in no particular order

atom x y z
O1 -2.510 -0.605 0.004
C2 2.019 1.932 -1.129
O3 1.584 1.235 0.049
H4 -2.038 -0.033 -0.614
H5 0.830 -0.083 1.909
O6 -0.255 0.647 -1.081
H7 2.973 2.370 -0.867
C8 -0.408 -1.514 0.914
H9 2.126 1.236 -1.956
C10 0.406 0.629 -0.067
H11 1.299 2.701 -1.396
C12 0.007 -0.077 1.204
H13 -2.287 -2.468 0.764
O14 0.285 -2.443 1.254
H15 -0.850 0.459 1.613
H16 -1.465 -2.230 -0.774
C17 -1.717 -1.751 0.177

Bonds of each atom but hydrogen, with their lengths:
O1: H4 0.965, C17 1.404
C2: O3 1.436, H7 1.082, H9 1.086, H11 1.087
O3: C2 1.436, C10 1.330
O6: C10 1.211
C8: C12 1.524, O14 1.208, C17 1.521
C10: O3 1.330, O6 1.211, C12 1.508
C12: H5 1.084, C8 1.524, C10 1.508, H15 1.090
O14: C8 1.208
C17: O1 1.404, C8 1.521, H13 1.088, H16 1.094

Double bonds: O6=C10, C8=O14

SMILES: COC(=O)CC(=O)CO

Atoms in the order of the SMILES: C2, O3, C10, O6, C12, C8, O14, C17, O1

---

atom x y z
C1 -1.329 -0.076 -0.607
C2 -1.902 -1.342 -0.541
F3 -1.658 -3.623 -0.047
O4 1.908 1.523 -0.822
H5 -1.926 0.761 -0.946
H6 1.146 3.102 1.073
H7 -0.060 2.162 -0.866
C8 0.596 1.518 -0.269
H9 1.379 1.472 1.725
C10 0.762 -0.958 0.176
C11 -0.001 0.131 -0.245
H12 -2.931 -1.518 -0.819
C13 0.723 2.100 1.125
H14 1.866 1.115 -1.690
H15 1.798 -0.806 0.446
C16 -1.117 -2.395 -0.113
C17 0.210 -2.231 0.244
H18 -0.252 2.147 1.606
H19 0.786 -3.085 0.568

Bonds of each atom but hydrogen, with their lengths:
C1: C2 1.391, H5 1.083, C11 1.392
C2: C1 1.391, H12 1.080, C16 1.381
F3: C16 1.344
O4: C8 1.424, H14 0.960
C8: O4 1.424, H7 1.096, C11 1.510, C13 1.516
C10: C11 1.395, H15 1.081, C17 1.389
C11: C1 1.392, C8 1.510, C10 1.395
C13: H6 1.089, C8 1.516, H9 1.088, H18 1.088
C16: C2 1.381, F3 1.344, C17 1.384
C17: C10 1.389, C16 1.384, H19 1.080

Aromatic bonds: C1:C2, C1:C11, C2:C16, C10:C11, C10:C17, C16:C17

C8 [C@@H]: H7, O4, C11 clockwise seen from C13

SMILES: C[C@@H](O)c1ccc(F)cc1

Atoms in the order of the SMILES: C13, C8, O4, C11, C1, C2, C16, F3, C17, C10